Isomers (computed, isolated molecules, 298.15 K)

**C13H22N5O2PS3 (±1.4 kJ/mol)**

| isomer | relative enthalpy (kJ/mol) |
| --- | --- |
| CS[C@]1(C(=O)C(N)=O)CC[C@@H](P(C)C)C[C@](S)(Sc2nn[nH]n2)C1 | 0.0 |
| CS[C@]1(C(=O)C(N)=O)CC[C@H](P(C)C)C[C@](S)(Sc2nn[nH]n2)C1 | 1.6 |
| CS[C@]1(C(=O)C(N)=O)CC[C@@H](P(C)C)C[C@@](S)(Sc2nn[nH]n2)C1 | 12.3 |
| CS[C@]1(C(=O)C(N)=O)CC[C@H](P(C)C)C[C@@](S)(Sc2nn[nH]n2)C1 | 15.3 |

**C14H20N2OS (±1.2 kJ/mol)**

| isomer | relative enthalpy (kJ/mol) |
| --- | --- |
| c1coc(C[C@]23NCS[C@]24CCCC[C@H]4CN3)c1 | 0.0 |
| c1coc(C[C@]23NCS[C@]24CCCC[C@@H]4CN3)c1 | 7.4 |
| c1coc(C[C@]23NCS[C@@]24CCCC[C@H]4CN3)c1 | 72.2 |
| c1coc(C[C@]23NCS[C@@]24CCCC[C@@H]4CN3)c1 | 194.9 |

**C9H10O4 (±1 kJ/mol)**

| isomer | relative enthalpy (kJ/mol) |
| --- | --- |
| CC#CCOC(=O)/C=C/C(=O)OC | 0.0 |
| CC#CCOC(=O)/C=C\C(=O)OC | 19.4 |

**C13H13N (±3 kJ/mol)**

| isomer | relative enthalpy (kJ/mol) |
| --- | --- |
| Cc1ccc(/C=C(/C#N)C2CC2)cc1 | 0.0 |
| C#C/C=C(/c1ccc(N)cc1)C1CC1 | 142.1 |
| CC#C/C(=C\c1ccncc1)C1CC1 | 146.5 |

**C11H15NO3 (±1 kJ/mol)**

| isomer | relative enthalpy (kJ/mol) |
| --- | --- |
| CNc1ccccc1O[C@H](O)/C=C/OC | 0.0 |
| CNc1ccccc1O[C@H](O)/C=C\OC | 5.1 |

**C10H8ClNO2 (±3 kJ/mol)**

| isomer | relative enthalpy (kJ/mol) |
| --- | --- |
| O=C1NC(=O)[C@H](c2ccccc2)[C@H]1Cl | 0.0 |
| COC(=O)c1cccc2cc(Cl)[nH]c12 | 29.8 |
| N#Cc1ccc(CC(=O)[C@H](O)Cl)cc1 | 108.0 |
| O=[N+]([O-])/C=C/C=C/c1ccc(Cl)cc1 | 417.4 |
| C=C(/C=C/c1ccc(Cl)cc1)[N+](=O)[O-] | 431.9 |
| O=[N+]([O-])c1ccc(C2=C[C@H](Cl)C2)cc1 | 453.1 |
| C#C[C@H](Cl)Cc1ccc([N+](=O)[O-])cc1 | 506.1 |
| O=[N+]([O-])c1ccc(CC#CCCl)cc1 | 506.2 |

**C11H12O2 (±1 kJ/mol)**

| isomer | relative enthalpy (kJ/mol) |
| --- | --- |
| Cc1ccc(C(=O)/C=C\CO)cc1 | 0.0 |
| Cc1ccc(C(=O)/C=C/CO)cc1 | 0.3 |

**C11H11NO5S2 (±1.2 kJ/mol)**

| isomer | relative enthalpy (kJ/mol) |
| --- | --- |
| CC(=O)S[C@H]1C[C@@H]1S(=O)(=O)c1ccc(C(=O)O)cn1 | 0.0 |
| CC(=O)S[C@H]1C[C@H]1S(=O)(=O)c1ccc(C(=O)O)cn1 | 8.7 |